# Conformers of OCCO/N=C\c1ccsn1 (computed, gas phase, atoms numbered as in the SMILES, hydrogens last, from a machine-learned potential, ±0.4 kJ/mol)

| conformer | shape | relative energy (kJ/mol) |
| --- | --- | --- |
| 1 | H12-O1-C2-C3 46°; O1-C2-C3-O4 -80°; C2-C3-O4-N5 62°; C3-O4-N5-C6 178°; N5-C6-C7-C8 1°; hydrogen bond O1-H···N5 2.10 Å | 0.0 |
| 2 | H12-O1-C2-C3 50°; O1-C2-C3-O4 -64°; C2-C3-O4-N5 170°; C3-O4-N5-C6 -178°; N5-C6-C7-C8 -8° | 4.4 |
| 3 | H12-O1-C2-C3 -167°; O1-C2-C3-O4 68°; C2-C3-O4-N5 75°; C3-O4-N5-C6 -173°; N5-C6-C7-C8 2° | 7.8 |
| 4 | H12-O1-C2-C3 74°; O1-C2-C3-O4 178°; C2-C3-O4-N5 76°; C3-O4-N5-C6 -177°; N5-C6-C7-C8 -1° | 9.7 |